Conformers of CC(=O)N[C@H]1CC[C@H]2CC[C@H](OC(=O)c3ncnc(C)n3)[C@@H]21, computed (isolated molecules, atoms numbered as in the SMILES, hydrogens last, ±0.004 eV):

conformer	shape	energy above the lowest (eV)
1	C1-C2-N4-C5 -171°; C2-N4-C5-C6 -60°; C10-C11-O12-C13 165°; C11-O12-C13-O14 1°; O12-C13-C15-N16 42°	0.000
2	C1-C2-N4-C5 165°; C2-N4-C5-C6 72°; C10-C11-O12-C13 164°; C11-O12-C13-O14 -4°; O12-C13-C15-N16 154°	0.036
3	C1-C2-N4-C5 164°; C2-N4-C5-C6 70°; C10-C11-O12-C13 163°; C11-O12-C13-O14 -2°; O12-C13-C15-N16 -5°	0.038
4	C1-C2-N4-C5 165°; C2-N4-C5-C6 72°; C10-C11-O12-C13 163°; C11-O12-C13-O14 -4°; O12-C13-C15-N16 -4°	0.039
5	C1-C2-N4-C5 164°; C2-N4-C5-C6 70°; C10-C11-O12-C13 163°; C11-O12-C13-O14 -3°; O12-C13-C15-N16 169°	0.040